Geometry and vibrations, calculated (gas phase, Å, at the energy minimum):

**NCC[C@@](N)(O)c1ccco1, C7H12N2O2**

23
NCC[C@@](N)(O)c1ccco1
N 1.592 0.069 2.654
C 0.145 -0.166 2.519
C -0.193 -0.588 1.097
C 0.093 0.499 0.051
N -0.683 1.692 0.398
O 1.450 0.842 0.008
C -0.236 -0.019 -1.319
C 0.513 -0.323 -2.406
C -0.407 -0.776 -3.410
C -1.637 -0.713 -2.851
O -1.557 -0.253 -1.571
H 2.092 -0.811 2.654
H 1.798 0.526 3.531
H -0.361 0.772 2.737
H -0.223 -0.923 3.218
H -1.252 -0.848 1.042
H 0.373 -1.479 0.819
H -0.384 2.439 -0.219
H -1.665 1.528 0.206
H 1.765 0.805 0.931
H 1.581 -0.227 -2.472
H -0.180 -1.101 -4.410
H -2.625 -0.944 -3.206

Frequencies (harmonic, cm-1): 56, 65, 109, 167, 229, 246, 267, 297, 310, 360, 400, 454, 498, 515, 610, 694, 711, 743, 767, 829, 851, 861, 882, 898, 912, 934, 965, 984, 1019, 1037, 1064, 1088, 1103, 1119, 1182, 1217, 1248, 1256, 1288, 1331, 1353, 1388, 1415, 1427, 1476, 1492, 1514, 1556, 1632, 1652, 1655, 3014, 3042, 3090, 3117, 3259, 3283, 3291, 3484, 3503, 3526, 3574, 3593
Zero-point energy: 5.325 eV
Entropy at 298.15 K (vibrations below 60 cm^-1 counted as 60): 424.6 J/(mol K)
Rotational constants (GHz): 2.561, 0.660, 0.626

**C=C(C)[C@@H](O)COP(=O)(O)O, C5H11O5P**

22
C=C(C)[C@@H](O)COP(=O)(O)O
C -0.538 1.394 -2.661
C 0.197 0.975 -1.630
C 1.505 1.602 -1.252
C -0.293 -0.164 -0.770
O 0.741 -1.100 -0.468
C -0.926 0.377 0.507
O -1.381 -0.683 1.356
P -0.314 -1.513 2.182
O 0.933 -0.773 2.389
O -0.218 -2.908 1.473
O -1.086 -1.938 3.482
H -1.465 0.902 -2.925
H -0.229 2.233 -3.268
H 2.317 0.882 -1.359
H 1.718 2.457 -1.888
H 1.508 1.939 -0.214
H -1.045 -0.734 -1.315
H 1.292 -0.738 0.240
H -0.218 0.996 1.057
H -1.804 0.965 0.255
H 0.124 -2.765 0.578
H -0.817 -1.405 4.233

Frequencies (harmonic, cm-1): 42, 56, 109, 125, 172, 179, 183, 232, 252, 292, 335, 360, 390, 438, 453, 502, 526, 541, 564, 567, 633, 726, 808, 843, 910, 928, 939, 967, 991, 1040, 1053, 1062, 1084, 1096, 1134, 1144, 1267, 1299, 1304, 1326, 1351, 1410, 1424, 1443, 1463, 1490, 1501, 1507, 1705, 3036, 3068, 3086, 3100, 3136, 3143, 3144, 3233, 3702, 3716, 3866
Zero-point energy: 4.736 eV
Entropy at 298.15 K (vibrations below 60 cm^-1 counted as 60): 458.6 J/(mol K)
Rotational constants (GHz): 2.317, 0.530, 0.518

**CC(C)[C@@H]1CCC[C@@](CCc2ccncn2)(P(C)C)C1, C17H29N2P**

49
CC(C)[C@@H]1CCC[C@@](CCc2ccncn2)(P(C)C)C1
C 3.272 1.225 0.533
C 3.091 -0.277 0.743
C 3.229 -0.617 2.224
C 1.783 -0.831 0.157
C 1.786 -0.849 -1.371
C 0.517 -1.494 -1.916
C -0.734 -0.792 -1.393
C -0.783 -0.679 0.144
C -1.978 0.182 0.596
C -1.843 1.713 0.516
C -1.769 2.267 -0.874
C -0.682 3.006 -1.330
C -0.713 3.446 -2.644
N -1.737 3.190 -3.461
C -2.736 2.493 -2.919
N -2.812 2.019 -1.678
P -0.939 -2.438 0.814
C -0.761 -2.181 2.627
C -2.755 -2.722 0.740
C 0.543 -0.076 0.636
H 3.153 1.511 -0.512
H 2.553 1.793 1.126
H 4.269 1.532 0.850
H 3.903 -0.786 0.212
H 2.457 -0.122 2.817
H 4.195 -0.289 2.609
H 3.146 -1.691 2.390
H 1.709 -1.873 0.490
H 1.860 0.177 -1.748
H 2.667 -1.386 -1.732
H 0.515 -1.459 -3.007
H 0.500 -2.546 -1.628
H -0.764 0.214 -1.818
H -1.633 -1.300 -1.754
H -2.859 -0.100 0.018
H -2.205 -0.039 1.642
H -0.990 2.061 1.097
H -2.739 2.132 0.979
H 0.160 3.221 -0.687
H 0.106 4.018 -3.061
H -3.581 2.288 -3.562
H -1.092 -3.094 3.123
H 0.285 -2.025 2.885
H -1.352 -1.348 3.011
H -3.331 -2.034 1.358
H -2.943 -3.740 1.083
H -3.104 -2.653 -0.290
H 0.530 0.015 1.725
H 0.610 0.942 0.240

Frequencies (harmonic, cm-1): 22, 47, 56, 59, 67, 81, 111, 127, 142, 186, 195, 203, 214, 228, 234, 249, 253, 266, 281, 293, 305, 332, 358, 368, 376, 386, 415, 433, 454, 479, 514, 525, 556, 590, 637, 684, 692, 725, 774, 785, 801, 823, 832, 838, 864, 872, 889, 891, 904, 926, 932, 943, 959, 962, 971, 982, 984, 1008, 1014, 1021, 1035, 1050, 1079, 1098, 1101, 1118, 1139, 1151, 1167, 1175, 1188, 1211, 1216, 1237, 1242, 1268, 1293, 1295, 1307, 1314, 1320, 1327, 1330, 1341, 1359, 1367, 1376, 1380, 1388, 1394, 1401, 1404, 1411, 1422, 1423, 1463, 1466, 1476, 1479, 1482, 1486, 1488, 1492, 1494, 1497, 1502, 1508, 1509, 1514, 1517, 1600, 1630, 2997, 3009, 3010, 3021, 3024, 3025, 3026, 3031, 3031, 3035, 3040, 3046, 3061, 3066, 3068, 3086, 3089, 3097, 3102, 3103, 3105, 3108, 3110, 3118, 3122, 3122, 3173, 3186, 3198
Zero-point energy: 11.856 eV
Entropy at 298.15 K (vibrations below 60 cm^-1 counted as 60): 630.5 J/(mol K)
Rotational constants (GHz): 0.395, 0.242, 0.186

**CC(C)[C@@H]1CCC[C@](CCc2ccncn2)(P(C)C)C1, C17H29N2P**

49
CC(C)[C@@H]1CCC[C@](CCc2ccncn2)(P(C)C)C1
C 0.533 -0.210 -3.789
C 0.852 -1.439 -2.940
C 2.236 -1.959 -3.320
C 0.742 -1.146 -1.435
C 1.068 -2.378 -0.589
C 0.865 -2.134 0.902
C -0.561 -1.678 1.180
C -0.907 -0.391 0.418
C -0.051 0.804 0.888
C 0.010 1.026 2.401
C 0.748 2.291 2.716
C 1.973 2.295 3.376
C 2.575 3.523 3.602
N 2.024 4.673 3.211
C 0.853 4.558 2.586
N 0.185 3.439 2.314
P -2.692 0.034 0.825
C -3.616 -1.431 0.208
C -3.128 1.216 -0.515
C -0.655 -0.610 -1.081
H 0.694 -0.426 -4.845
H -0.497 0.122 -3.675
H 1.189 0.620 -3.516
H 0.117 -2.219 -3.175
H 2.467 -2.912 -2.851
H 3.005 -1.241 -3.027
H 2.307 -2.097 -4.399
H 1.485 -0.372 -1.208
H 0.416 -3.201 -0.906
H 2.093 -2.700 -0.770
H 1.076 -3.048 1.460
H 1.579 -1.383 1.252
H -1.237 -2.473 0.853
H -0.732 -1.547 2.250
H -0.432 1.718 0.427
H 0.970 0.687 0.519
H -1.002 1.102 2.802
H 0.506 0.189 2.892
H 2.435 1.375 3.703
H 3.527 3.592 4.112
H 0.390 5.481 2.261
H -4.674 -1.168 0.204
H -3.334 -1.733 -0.801
H -3.492 -2.274 0.885
H -2.517 2.114 -0.439
H -3.020 0.789 -1.512
H -4.167 1.513 -0.374
H -0.820 0.333 -1.602
H -1.388 -1.323 -1.476

Frequencies (harmonic, cm-1): 21, 24, 34, 43, 53, 88, 94, 113, 137, 170, 188, 198, 211, 221, 226, 241, 254, 266, 278, 301, 313, 325, 345, 360, 373, 381, 408, 421, 442, 495, 504, 521, 543, 615, 673, 690, 701, 725, 761, 794, 809, 826, 839, 844, 861, 868, 879, 887, 907, 913, 928, 937, 961, 967, 975, 982, 995, 1007, 1019, 1021, 1054, 1061, 1080, 1099, 1104, 1117, 1125, 1160, 1175, 1187, 1197, 1204, 1210, 1235, 1244, 1261, 1280, 1301, 1310, 1313, 1324, 1328, 1329, 1342, 1354, 1357, 1366, 1375, 1380, 1386, 1395, 1402, 1405, 1421, 1422, 1467, 1469, 1478, 1481, 1483, 1486, 1491, 1494, 1499, 1505, 1506, 1507, 1511, 1514, 1525, 1601, 1631, 2987, 2996, 3003, 3014, 3023, 3026, 3027, 3029, 3030, 3031, 3036, 3050, 3069, 3073, 3074, 3087, 3090, 3096, 3102, 3104, 3112, 3116, 3124, 3125, 3126, 3132, 3173, 3186, 3202
Zero-point energy: 11.851 eV
Entropy at 298.15 K (vibrations below 60 cm^-1 counted as 60): 637.8 J/(mol K)
Rotational constants (GHz): 0.380, 0.182, 0.154

**O=C(O)[C@@H](Br)CCCl, C4H6BrClO2**

14
O=C(O)[C@@H](Br)CCCl
O -2.163 -0.246 1.131
C -1.790 -0.252 -0.011
O -2.576 -0.570 -1.051
C -0.386 0.079 -0.455
Br -0.451 1.896 -1.173
C 0.604 -0.020 0.684
C 2.034 0.258 0.277
Cl 2.601 -0.920 -0.944
H -3.456 -0.739 -0.691
H -0.105 -0.542 -1.300
H 0.532 -1.028 1.097
H 0.314 0.675 1.473
H 2.143 1.243 -0.166
H 2.700 0.167 1.128

Frequencies (harmonic, cm-1): 42, 48, 98, 158, 183, 236, 317, 430, 466, 530, 622, 653, 695, 772, 844, 950, 974, 1038, 1123, 1161, 1163, 1220, 1260, 1306, 1344, 1384, 1433, 1470, 1493, 1817, 3053, 3099, 3109, 3139, 3165, 3772
Zero-point energy: 2.763 eV
Entropy at 298.15 K (vibrations below 60 cm^-1 counted as 60): 406.8 J/(mol K)
Rotational constants (GHz): 1.381, 0.761, 0.585

**N#Cc1ccc(C(=O)CCC(=O)[C@@H]2CO2)cc1, C13H11NO3**

28
N#Cc1ccc(C(=O)CCC(=O)[C@@H]2CO2)cc1
N 6.793 -0.259 -0.045
C 5.639 -0.168 -0.041
C 4.208 -0.051 -0.036
C 3.517 0.080 -1.243
C 2.138 0.197 -1.231
C 1.438 0.182 -0.022
C -0.051 0.318 -0.064
O -0.625 0.435 -1.129
C -0.819 0.317 1.239
C -2.311 0.398 0.990
C -2.823 -0.871 0.347
O -2.285 -1.944 0.516
C -4.042 -0.782 -0.510
C -4.046 0.159 -1.636
O -4.791 0.431 -0.453
C 2.136 0.048 1.178
C 3.519 -0.069 1.177
H 4.064 0.090 -2.174
H 1.580 0.300 -2.150
H -0.477 1.157 1.846
H -0.576 -0.596 1.785
H -2.574 1.260 0.381
H -2.851 0.509 1.934
H -4.620 -1.695 -0.580
H -3.176 0.783 -1.794
H -4.640 -0.086 -2.506
H 1.608 0.031 2.121
H 4.065 -0.172 2.102

Frequencies (harmonic, cm-1): 24, 34, 39, 74, 85, 96, 110, 164, 202, 218, 244, 269, 315, 349, 393, 406, 450, 488, 530, 531, 554, 573, 575, 625, 651, 720, 731, 766, 802, 850, 866, 880, 896, 928, 973, 977, 989, 1006, 1014, 1039, 1079, 1093, 1127, 1160, 1170, 1192, 1197, 1216, 1219, 1245, 1259, 1273, 1318, 1336, 1385, 1396, 1418, 1436, 1450, 1459, 1532, 1543, 1609, 1657, 1741, 1770, 2281, 3049, 3060, 3097, 3121, 3131, 3172, 3204, 3206, 3217, 3219, 3224
Zero-point energy: 5.809 eV
Entropy at 298.15 K (vibrations below 60 cm^-1 counted as 60): 525.9 J/(mol K)
Rotational constants (GHz): 1.719, 0.176, 0.169